## Calculated conformers (isolated molecules, atoms numbered as in the SMILES, hydrogens last, ±0.4 kJ/mol)

### CC[C@@H]1C=C[C@@H](COC)C=C1

conformer: shape, ΔE (kJ/mol)
1: C1-C2-C3-C4 62°; C5-C6-C7-O8 -64°; C6-C7-O8-C9 177°, 0.0
2: C1-C2-C3-C4 -64°; C5-C6-C7-O8 -64°; C6-C7-O8-C9 176°, 1.8
3: C1-C2-C3-C4 -173°; C5-C6-C7-O8 -64°; C6-C7-O8-C9 177°, 1.9
4: C1-C2-C3-C4 63°; C5-C6-C7-O8 -60°; C6-C7-O8-C9 -78°, 5.1
5: C1-C2-C3-C4 63°; C5-C6-C7-O8 63°; C6-C7-O8-C9 179°, 5.3

### CP(C)C(=O)CC(=O)B(O)O

1: C1-P2-C4-O5 -126°; P2-C4-C6-C7 113°; C4-C6-C7-O8 -121°; C6-C7-B9-O10 -13°; C7-B9-O10-H20 -11°; hydrogen bond O10-H···O5 1.83 Å; hydrogen bond O11-H···O8 2.27 Å, 0.0
2: C1-P2-C4-O5 -121°; P2-C4-C6-C7 -161°; C4-C6-C7-O8 -122°; C6-C7-B9-O10 10°; C7-B9-O10-H20 180°, 2.7
3: C1-P2-C4-O5 120°; P2-C4-C6-C7 121°; C4-C6-C7-O8 -93°; C6-C7-B9-O10 -168°; C7-B9-O10-H20 -1°, 7.0
4: C1-P2-C4-O5 -21°; P2-C4-C6-C7 35°; C4-C6-C7-O8 -117°; C6-C7-B9-O10 -174°; C7-B9-O10-H20 180°, 32.5

### C[S@](=O)[C@H](O)C(=O)CB(O)O

1: C1-S2-C4-O5 76°; S2-C4-O5-H16 31°; S2-C4-C6-O7 -67°; C4-C6-C8-B9 -133°; C6-C8-B9-O10 -28°; hydrogen bond O5-H···O3 1.93 Å; hydrogen bond O10-H···O7 1.97 Å, 0.0
2: C1-S2-C4-O5 -61°; S2-C4-O5-H16 -110°; S2-C4-C6-O7 111°; C4-C6-C8-B9 -131°; C6-C8-B9-O10 -31°; hydrogen bond O5-H···O7 1.97 Å; hydrogen bond O10-H···O7 2.03 Å, 0.7
3: C1-S2-C4-O5 -63°; S2-C4-O5-H16 -110°; S2-C4-C6-O7 110°; C4-C6-C8-B9 -77°; C6-C8-B9-O10 -164°; hydrogen bond O5-H···O7 1.95 Å, 4.9

### C[S@](=O)[C@@H](O)C(=O)CB(O)O

1: C1-S2-C4-O5 38°; S2-C4-O5-H16 107°; S2-C4-C6-O7 -119°; C4-C6-C8-B9 -119°; C6-C8-B9-O10 148°; hydrogen bond O5-H···O7 1.96 Å; hydrogen bond O11-H···O7 2.12 Å, 0.0
2: C1-S2-C4-O5 147°; S2-C4-O5-H16 -35°; S2-C4-C6-O7 77°; C4-C6-C8-B9 177°; C6-C8-B9-O10 -179°; hydrogen bond O5-H···O3 2.00 Å; hydrogen bond O11-H···O7 1.91 Å, 1.0
3: C1-S2-C4-O5 -68°; S2-C4-O5-H16 -73°; S2-C4-C6-O7 -109°; C4-C6-C8-B9 -116°; C6-C8-B9-O10 89°; hydrogen bond O10-H···O3 1.83 Å, 20.0